Conformers of NC[C@H]1C=C[C@@H](Cc2ccccc2)C=C1, calculated (isolated molecules, atoms numbered as in the SMILES, hydrogens last, from a machine-learned potential, ±0.4 kJ/mol):

conformer: shape | energy above the lowest (kJ/mol)
1: H16-N1-C2-C3 -58°; N1-C2-C3-C4 -62°; C5-C6-C7-C8 63°; C6-C7-C8-C9 89° | 0.0
2: H16-N1-C2-C3 -58°; N1-C2-C3-C4 -62°; C5-C6-C7-C8 -174°; C6-C7-C8-C9 75° | 5.6
3: H16-N1-C2-C3 169°; N1-C2-C3-C4 57°; C5-C6-C7-C8 63°; C6-C7-C8-C9 -87° | 6.0